**Computed bonds broken and formed (isolated molecules, 298.15 K, bond dissociation enthalpies in kJ/mol, ±3 kJ/mol)**

CC(C)c1nc2ccc(Cl)cc2[nH]1 + S → CC(C)c1nc2ccc(S)cc2[nH]1 + Cl: ΔH -11.3 kJ/mol
  broken: C-Cl in CC(C)c1nc2ccc(Cl)cc2[nH]1 406.2, S-H in S 380.5
  formed: C-S in CC(C)c1nc2ccc(S)cc2[nH]1 366.9, Cl-H in Cl 431.1

CC(C)c1nc2ccc(N(C)C)cc2[nH]1 + Br → CC(C)Br + CN(C)c1ccc2nc[nH]c2c1: ΔH 33.5 kJ/mol
  broken: C-C in CC(C)c1nc2ccc(N(C)C)cc2[nH]1 447.5, Br-H in Br 364.7
  formed: C-Br in CC(C)Br 297.8, C-H in CN(C)c1ccc2nc[nH]c2c1 480.9